# Isomers, calculated (isolated molecules, 298.15 K)

## C7H10O4S (±2 kJ/mol)

{"isomer": "CC(=O)CSC(=O)CCC(=O)O", "enthalpy_above_the_lowest_of_these_kj_per_mol": 0.0}
{"isomer": "COC(=O)/C=C/C=C/S(C)(=O)=O", "enthalpy_above_the_lowest_of_these_kj_per_mol": 191.8}
{"isomer": "CS(=O)(=O)COCc1ccco1", "enthalpy_above_the_lowest_of_these_kj_per_mol": 229.1}

## C7H8N2O4S (±1 kJ/mol)

{"isomer": "CO/N=C\\c1nc(OC(=O)OC)cs1", "enthalpy_above_the_lowest_of_these_kj_per_mol": 0.0}
{"isomer": "CO/N=C/c1nc(OC(=O)OC)cs1", "enthalpy_above_the_lowest_of_these_kj_per_mol": 2.5}